Tautomers, computed (gas phase, 298.15 K, ±1.4 to 3 kJ/mol):

tautomer A: tautomer B, ΔH (A to B) (kJ/mol), ΔG (A to B) (kJ/mol), B at equilibrium (%)
- C=C(O)OC(O)C=CC(=O)Oc1ccccc1: CC(=O)OC(O)C=CC(=O)Oc1ccccc1, -114, -119, >99
- OC(O)=CC1CCC(CCl)C1: O=C(O)CC1CCC(CCl)C1, -109, -107, >99
- ON=c1[nH]cns1: ONc1ncns1, -15, -13, >99
- ON=c1nc[nH]s1: ONc1ncns1, -42, -41, >99
- OC=Cc1cccc(C2CO2)c1: O=CCc1cccc(C2CO2)c1, -23, -26, >99
- C=COC(O)=Cc1ccc(N)cc1: C=COC(=O)Cc1ccc(N)cc1, -96, -96, >99
- C=C(O)C=CC(O)=CC(=O)O: CC(=O)C=CC(=O)CC(=O)O, -11, -18, >99
- CC(=O)C=CC(O)=CC(=O)O: CC(=O)C=CC(=O)CC(=O)O, 24, 20, <1
- C=C(O)C=CC(=O)C=C(O)O: CC(=O)C=CC(=O)CC(=O)O, -51, -58, >99
- NN=c1cc[nH]c(Oc2ccccc2)c1: NNc1ccnc(Oc2ccccc2)c1, -52, -50, >99
- NCCC(N)C=C(O)O: NCCC(N)CC(=O)O, -77, -80, >99